## Computed heats of reaction (gas phase, 298.15 K, from a machine-learned potential, ±0.7 kcal/mol)

reaction: type, heat of reaction (kcal/mol), Gibbs energy of reaction (kcal/mol), log10 K
CC(=O)CCCCCC1CC1 + CN -> CN=C(C)CCCCCC1CC1 + O: imine formation with methylamine, 0.4, 1.8, -1.4
CC(=O)CCCCCC1CC1 + C#N -> CC(O)(C#N)CCCCCC1CC1: addition of hydrogen cyanide to the carbonyl group, -10.1, 1.3, -0.9
CC(=O)CCCCCC=O + C -> CCC=O + CCCCC(C)=O: exchange of groups with methane, 2.4, 0.3, -0.2
CC(=O)CCCCCC=O + C#N -> CC(O)(C#N)CCCCCC=O: addition of hydrogen cyanide to the carbonyl group, -10.9, 2.6, -1.9
CC(=O)CCCCCCc1ccccc1 + C#N -> CC(O)(C#N)CCCCCCc1ccccc1: addition of hydrogen cyanide to the carbonyl group, -9.3, 2.0, -1.5
CC(=O)CCCCCCc1ccccc1 + ClCl -> O=C(CCl)CCCCCCc1ccccc1 + Cl: chlorination of a saturated carbon, -24.7, -23.6, 17.3
CC(=O)CCCCCCl + NO -> CC(CCCCCCl)=NO + O: oxime formation, -10.2, -8.2, 6.0
CC(=O)CCCCCCl + CN -> CN=C(C)CCCCCCl + O: imine formation with methylamine, 0.3, 2.1, -1.5
CC(=O)CCCCCN(C)C + [H][H] -> CC(O)CCCCCN(C)C: hydrogenation of the C=O bond, -13.8, -3.7, 2.7
CC(=O)CCCCCN(C)C + CN -> CN=C(C)CCCCCN(C)C + O: imine formation with methylamine, 1.1, 0.8, -0.6
CC(=O)CCCCCNC(C)=O + NO -> CC(=O)NCCCCCC(C)=NO + O: oxime formation, -12.9, -9.5, 7.0
CC(=O)CCCCCNC(C)=O + C -> CCCCC(C)=O + CCNC(C)=O: exchange of groups with methane, 4.8, 1.0, -0.7
CC(=O)CCCCCS + C -> CCC(C)=O + CCCCS: exchange of groups with methane, 3.8, 0.0, 0.0
CC(=O)CCCCCS + C#N -> CC(O)(C#N)CCCCCS: addition of hydrogen cyanide to the carbonyl group, -10.0, 2.3, -1.7
CC(=O)CCCCC[N+](=O)[O-] + CN -> CN=C(C)CCCCC[N+](=O)[O-] + O: imine formation with methylamine, 0.4, 2.2, -1.6
CC(=O)CCCCC[N+](=O)[O-] + C -> CC(C)=O + CCCCC[N+](=O)[O-]: exchange of groups with methane, 3.3, 0.6, -0.4
CC(=O)NCCCCCBr + ClCl -> CC(=O)NCC(Cl)CCCBr + Cl: chlorination of a saturated carbon, -32.3, -31.6, 23.2
CC(=O)NCCCCCBr + ClCl -> CC(=O)NCCCC(Cl)CBr + Cl: chlorination of a saturated carbon, -29.2, -29.2, 21.4
CC(=O)NCCCCCC(N)=O + O -> CC(=O)NCCCCCC(=O)O + N: hydrolysis of the C(=O)-N bond, 1.7, 2.8, -2.0
CC(=O)NCCCCCC(N)=O + ClCl -> CC(=O)NCC(Cl)CCCC(N)=O + Cl: chlorination of a saturated carbon, -31.4, -30.8, 22.6
CC(=O)NCCCCCCN + C -> CC + NCCCCCCNC=O: exchange of groups with methane, 9.9, 9.5, -7.0
CC(=O)NCCCCCCN + O -> CC(=O)O + NCCCCCCN: hydrolysis of the C(=O)-N bond, 8.6, 5.6, -4.1
CC(=O)NCCCCCCO -> CC(=O)NCCCCCC=O + [H][H]: loss of hydrogen from the alcohol, 16.1, 7.1, -5.2
CC(=O)NCCCCCCO + C -> CCCCCNC(C)=O + CCO: exchange of groups with methane, 4.1, -0.4, 0.3